Tautomers (calculated, gas phase, 298.15 K, machine-learned potential, ±0.4 kcal/mol)

tautomer A        tautomer B        ΔH (A to B) (kcal/mol)  ΔG (A to B) (kcal/mol)
CC(=O)c1cscn1     C=C(O)c1cscn1     10.5                    11.2
CC(=O)c1nc(F)cs1  C=C(O)c1nc(F)cs1  9.9                     10.7
CC(=O)c1nc(N)cs1  C=C(O)c1nc(N)cs1  9.7                     10.5